Geometry, computed (isolated molecules, Å, at the energy minimum):

**O[C@H](c1ccccc1)c1ccc(Cl)cc1, C13H11ClO**

Rotational constants (GHz): 1.186, 0.259, 0.241

26
O[C@H](c1ccccc1)c1ccc(Cl)cc1
H 2.9160 1.5478 -1.8704
C 2.6234 1.2115 -0.8857
H -0.2625 -1.9851 0.7776
C 1.2797 1.1487 -0.5480
Cl -3.6101 -3.0364 -2.5525
C 3.2181 0.4011 1.3021
C -2.7439 -1.9607 -1.5066
H 1.5710 0.0070 2.6269
C 3.5963 0.8357 0.0393
H 4.6426 0.8807 -0.2275
H -1.5064 -3.5207 -0.7119
C -0.5724 0.6702 1.0912
O -1.1548 1.9656 1.0330
C -1.3572 -0.2382 0.1739
C -1.0524 -1.5991 0.1457
H 0.5209 1.4330 -1.2649
H -2.6080 1.2985 -0.6292
C -2.3651 0.2474 -0.6512
H -3.8466 -0.2403 -2.1384
H -0.6537 0.2761 2.1104
C -3.0623 -0.6122 -1.4961
H -0.5612 2.5685 1.4850
C 0.8928 0.7138 0.7212
H 3.9684 0.1106 2.0237
C -1.7402 -2.4668 -0.6889
C 1.8676 0.3433 1.6412

**OC[C@H](c1ccccc1)C(F)(F)F, C9H9F3O**

Rotational constants (GHz): 1.225, 0.580, 0.500

22
OC[C@H](c1ccccc1)C(F)(F)F
C -0.4839 0.4599 -1.1874
C -0.3575 -0.6776 1.0772
H 0.1654 1.0974 -1.7889
F -2.7097 0.5512 -0.3599
H -1.1758 -0.5981 -2.9382
C -0.7319 -0.8307 -1.9739
H 2.0311 -0.5151 3.4781
H 0.8874 -1.7303 -1.4073
F -1.5754 2.3829 -0.3572
C 1.4197 0.7970 0.4150
H 1.8580 1.4681 -0.3118
C 0.3005 -0.9276 2.2759
C 0.1953 0.1934 0.1357
H 3.0295 1.0219 1.8123
H -1.3082 -1.1541 0.8827
H -1.4243 -1.4755 -1.4269
C 2.0804 0.5456 1.6125
H -0.1411 -1.5991 2.9985
F -2.2923 1.5624 -2.2143
O 0.4824 -1.4960 -2.2467
C 1.5204 -0.3172 2.5466
C -1.7700 1.2415 -1.0218

**OC[C@H](c1ccccc1)C1CCC1, C12H16O**

Rotational constants (GHz): 1.178, 0.551, 0.444

29
OC[C@H](c1ccccc1)C1CCC1
C -0.0090 0.9913 -1.9526
C 0.1864 1.2906 1.8204
C -0.3916 1.0329 3.2298
O -2.0189 -1.9681 -1.3692
H -2.1447 -1.9370 0.6368
H 1.2432 1.5302 1.7295
C -0.2696 -0.1303 1.4223
C -1.3841 -1.7563 -0.1215
H 2.8661 0.7818 -3.7378
C 0.1958 -0.0378 -1.0348
H -1.3695 -1.0157 3.2046
C -1.2439 -0.1041 2.6244
H -2.2250 0.2591 2.3140
C 1.3808 -0.7748 -1.1178
H 0.5364 -0.8439 1.6152
H -0.5792 -2.4837 0.0344
C 2.1218 0.5531 -2.9885
H -1.6711 0.3498 -0.1082
H 0.3682 0.6424 3.9047
H -0.3951 2.0426 1.2849
H 0.7687 2.0941 -3.6209
H 1.5626 -1.5811 -0.4186
C -0.8338 -0.3422 0.0276
H 3.2477 -1.0615 -2.1306
H -1.3840 -1.7541 -2.0578
H -0.9252 1.5658 -1.9046
C 0.9457 1.2891 -2.9214
C 2.3357 -0.4828 -2.0841
H -0.9143 1.8505 3.7200